**Electron affinities of radicals, computed (isolated molecules, 298.15 K, from a machine-learned potential, ±0.5 kcal/mol)**

radical: anion, electron affinity (kcal/mol)
- [O]C(=O)c1ncc(CO)cn1: O=C([O-])c1ncc(CO)cn1, 85.8
- [O]Cc1cnc(C(=O)O)nc1: O=C(O)c1ncc(C[O-])cn1, 69.8